Computed deprotonation enthalpies (gas phase, 298.15 K, machine-learned potential, ±0.6 kcal/mol)

**CC(=O)ONCc1ccc(F)cc1**

ion formed: atom; deprotonation enthalpy (kcal/mol)
[CH2-]C(=O)ONCc1ccc(F)cc1: C; 361.4
CC(=O)O[N-]Cc1ccc(F)cc1: N; 365.3

**CCCC(=O)C=CCBr**

CC[CH-]C(=O)C=CCBr: C; 353.8

**C#CCOc1cccc(C(C)C)c1**

[C-]#CCOc1cccc(C(C)C)c1: C; 368.6